**Bond lengths and angles (computed, isolated molecules, atoms numbered as in the SMILES, hydrogens last)**

c1cc2nc3c(cc2cn1)NCCCC3

| bond | length (Å) |
| --- | --- |
| C1:C2 | 1.371 |
| C2:C3 | 1.410 |
| C3:N4 | 1.362 |
| N4:C5 | 1.315 |
| C5:C6 | 1.435 |
| C6:C7 | 1.372 |
| C7:C8 | 1.410 |
| C8:C9 | 1.416 |
| C9:N10 | 1.313 |
| C6-N11 | 1.405 |
| N11-C12 | 1.470 |
| C12-C13 | 1.517 |
| C13-C14 | 1.521 |
| C14-C15 | 1.530 |
| N10:C1 | 1.361 |
| C8:C3 | 1.408 |
| C15-C5 | 1.501 |

| angle | value (degrees) |
| --- | --- |
| C2-C1-N10 | 124.0 |
| C1-C2-C3 | 119.0 |
| C2-C3-N4 | 119.9 |
| C2-C3-C8 | 117.7 |
| N4-C3-C8 | 122.3 |
| C3-N4-C5 | 118.7 |
| N4-C5-C6 | 122.9 |
| N4-C5-C15 | 116.5 |
| C6-C5-C15 | 120.6 |
| C5-C6-C7 | 118.4 |
| C5-C6-N11 | 119.7 |
| C7-C6-N11 | 121.9 |
| C6-C7-C8 | 119.5 |
| C7-C8-C9 | 123.8 |

NC(=O)[C@H]1C[C@@H](F)C(=O)O1

| bond | length (Å) |
| --- | --- |
| N1-C2 | 1.347 |
| C2=O3 | 1.215 |
| C2-C4 | 1.516 |
| C4-C5 | 1.529 |
| C5-C6 | 1.511 |
| C6-F7 | 1.366 |
| C6-C8 | 1.525 |
| C8=O9 | 1.189 |
| C8-O10 | 1.363 |
| O10-C4 | 1.441 |

| angle | value (degrees) |
| --- | --- |
| N1-C2-O3 | 125.1 |
| N1-C2-C4 | 115.8 |
| O3-C2-C4 | 119.1 |
| C2-C4-C5 | 112.2 |
| C2-C4-O10 | 111.4 |
| C5-C4-O10 | 105.5 |
| C4-C5-C6 | 101.0 |
| C5-C6-F7 | 113.8 |
| C5-C6-C8 | 102.9 |
| F7-C6-C8 | 110.8 |
| C6-C8-O9 | 128.6 |
| C6-C8-O10 | 108.1 |
| O9-C8-O10 | 123.2 |
| C8-O10-C4 | 110.5 |